Reaction enthalpies from bond strengths (computed, isolated molecules, 298.15 K, bond dissociation enthalpies in kJ/mol, machine-learned potential, ±2 kJ/mol)

CC(=S)OCc1ccc(C)cc1 + ClCl -> CC(=S)OCc1ccc(C)c(Cl)c1 + Cl
Broken: C-H in CC(=S)OCc1ccc(C)cc1 471, Cl-Cl in ClCl 242
Formed: C-Cl in CC(=S)OCc1ccc(C)c(Cl)c1 408, H-Cl in Cl 431
ΔH = 713 - 839 = -126 kJ/mol

CC(=S)OCc1ccc(Cl)cc1 + Cl -> CC(=S)OCCl + Clc1ccccc1
Broken: C-C in CC(=S)OCc1ccc(Cl)cc1 427, Cl-H in Cl 431
Formed: C-Cl in CC(=S)OCCl 342, C-H in Clc1ccccc1 475
ΔH = 858 - 817 = 41 kJ/mol